# Conformers (calculated, gas phase, atoms numbered as in the SMILES, hydrogens last, ±0.004 eV)

## COC[C@H](Cl)CCCC(C)=O

conformer	shape	energy above the lowest (eV)
1	C1-O2-C3-C4 75°; O2-C3-C4-Cl5 -180°; C3-C4-C6-C7 178°; C4-C6-C7-C8 53°; C6-C7-C8-C9 53°	0.000
2	C1-O2-C3-C4 69°; O2-C3-C4-Cl5 177°; C3-C4-C6-C7 -175°; C4-C6-C7-C8 170°; C6-C7-C8-C9 -71°	0.019
3	C1-O2-C3-C4 179°; O2-C3-C4-Cl5 -175°; C3-C4-C6-C7 -174°; C4-C6-C7-C8 178°; C6-C7-C8-C9 -179°	0.019
4	C1-O2-C3-C4 -178°; O2-C3-C4-Cl5 -172°; C3-C4-C6-C7 -159°; C4-C6-C7-C8 -62°; C6-C7-C8-C9 -62°	0.033
5	C1-O2-C3-C4 176°; O2-C3-C4-Cl5 -72°; C3-C4-C6-C7 57°; C4-C6-C7-C8 -178°; C6-C7-C8-C9 71°	0.048

## COC[C@H](Cl)CCCl

conformer	shape	energy above the lowest (eV)
1	C1-O2-C3-C4 -180°; O2-C3-C4-Cl5 -176°; C3-C4-C6-C7 -179°; C4-C6-C7-Cl8 63°	0.000
2	C1-O2-C3-C4 74°; O2-C3-C4-Cl5 -179°; C3-C4-C6-C7 -174°; C4-C6-C7-Cl8 64°	0.016
3	C1-O2-C3-C4 -180°; O2-C3-C4-Cl5 -175°; C3-C4-C6-C7 -176°; C4-C6-C7-Cl8 177°	0.031
4	C1-O2-C3-C4 -175°; O2-C3-C4-Cl5 74°; C3-C4-C6-C7 -53°; C4-C6-C7-Cl8 -59°	0.041
5	C1-O2-C3-C4 178°; O2-C3-C4-Cl5 177°; C3-C4-C6-C7 54°; C4-C6-C7-Cl8 178°	0.053

## COC[C@H](Cl)CCc1cccs1

conformer	shape	energy above the lowest (eV)
1	C1-O2-C3-C4 177°; O2-C3-C4-Cl5 -175°; C3-C4-C6-C7 -178°; C4-C6-C7-C8 57°; C6-C7-C8-C9 -104°	0.000
2	C1-O2-C3-C4 -176°; O2-C3-C4-Cl5 71°; C3-C4-C6-C7 -173°; C4-C6-C7-C8 58°; C6-C7-C8-C9 -103°	0.028
3	C1-O2-C3-C4 176°; O2-C3-C4-Cl5 -66°; C3-C4-C6-C7 -177°; C4-C6-C7-C8 59°; C6-C7-C8-C9 -100°	0.043
4	C1-O2-C3-C4 179°; O2-C3-C4-Cl5 -175°; C3-C4-C6-C7 -173°; C4-C6-C7-C8 178°; C6-C7-C8-C9 -92°	0.049
5	C1-O2-C3-C4 -176°; O2-C3-C4-Cl5 -176°; C3-C4-C6-C7 67°; C4-C6-C7-C8 -71°; C6-C7-C8-C9 -51°	0.056

## COCC[C@H](Cl)C(F)(F)F

conformer	shape	energy above the lowest (eV)
1	C1-O2-C3-C4 179°; O2-C3-C4-C5 -58°; C3-C4-C5-Cl6 -66°; C4-C5-C7-F8 -62°	0.000
2	C1-O2-C3-C4 -76°; O2-C3-C4-C5 -57°; C3-C4-C5-Cl6 -70°; C4-C5-C7-F8 57°	0.067
3	C1-O2-C3-C4 -178°; O2-C3-C4-C5 54°; C3-C4-C5-Cl6 -172°; C4-C5-C7-F8 -68°	0.075
4	C1-O2-C3-C4 -178°; O2-C3-C4-C5 -173°; C3-C4-C5-Cl6 -64°; C4-C5-C7-F8 -179°	0.087
5	C1-O2-C3-C4 180°; O2-C3-C4-C5 -171°; C3-C4-C5-Cl6 63°; C4-C5-C7-F8 -171°	0.121

## COCC[C@H](Cl)[C@H]1CO1

conformer	shape	energy above the lowest (eV)
1	C1-O2-C3-C4 178°; O2-C3-C4-C5 -59°; C3-C4-C5-Cl6 -65°; C4-C5-C7-C8 -144°	0.000
2	C1-O2-C3-C4 -173°; O2-C3-C4-C5 63°; C3-C4-C5-Cl6 -175°; C4-C5-C7-C8 -150°	0.023
3	C1-O2-C3-C4 -75°; O2-C3-C4-C5 -57°; C3-C4-C5-Cl6 -69°; C4-C5-C7-C8 -143°	0.051
4	C1-O2-C3-C4 -178°; O2-C3-C4-C5 -178°; C3-C4-C5-Cl6 -65°; C4-C5-C7-C8 -146°	0.057
5	C1-O2-C3-C4 179°; O2-C3-C4-C5 177°; C3-C4-C5-Cl6 -177°; C4-C5-C7-C8 -151°	0.069